Enthalpies of homolysis, computed (isolated molecules, 298.15 K, ±0.02 eV):

**OCC1CCCCNC1**

bond: radicals formed; enthalpy of homolysis (eV)
C-O: [OH] + [CH2]C1CCCCNC1; 4.214
C-C: [CH2]O + [CH]1CCCCNC1; 3.732
O-H: [O]CC1CCCCNC1 + [H]; 4.590
C-H: O[CH]C1CCCCNC1 + [H]; 4.086
C-H: OC[C]1CCCCNC1 + [H]; 4.164
C-H: OCC1[CH]CCCNC1 + [H]; 4.172
C-H: OCC1C[CH]CCNC1 + [H]; 4.234
C-H: OCC1CC[CH]CNC1 + [H]; 4.232
C-H: OCC1CCC[CH]NC1 + [H]; 4.000
N-H: OCC1CCCC[N]C1 + [H]; 4.089
C-H: OCC1[CH]NCCCC1 + [H]; 3.988

**C=CCC(=O)N=[N+]=[N-]**

C-C: [CH]=C + [CH2]C(=O)N=[N+]=[N-]; 4.132
C-C: [CH2]C=C + [N-]=[N+]=N[C]=O; 3.245
C-N: C=CC[C]=O + [N]=[N+]=[N-]; 3.388
C-H: [CH]=CCC(=O)N=[N+]=[N-] + [H]; 4.828
C-H: C=[C]CC(=O)N=[N+]=[N-] + [H]; 4.744
C-H: C=C[CH]C(=O)N=[N+]=[N-] + [H]; 3.492

**OC1(Br)CCSCS1**

C-O: [OH] + Br[C]1CCSCS1; 4.032
C-Br: O[C]1CCSCS1 + [Br]; 2.815
O-H: [O]C1(Br)CCSCS1 + [H]; 4.328
C-H: OC1(Br)[CH]CSCS1 + [H]; 4.290
C-H: OC1(Br)C[CH]SCS1 + [H]; 4.112
C-H: OC1(Br)CCS[CH]S1 + [H]; 3.894

**NC(=O)C=CCl**

C-N: [NH2] + O=[C]C=CCl; 4.273
C-C: N[C]=O + [CH]=CCl; 4.326
C-Cl: [CH]=CC(N)=O + [Cl]; 4.105
N-H: [NH]C(=O)C=CCl + [H]; 4.847
C-H: NC(=O)[C]=CCl + [H]; 4.863
C-H: NC(=O)C=[C]Cl + [H]; 4.752